Effects of one substituent (computed, isolated molecules, 298.15 K, machine-learned potential, ±2 kJ/mol):

Bond dissociation enthalpy

substituent: molecule | product | bond dissociation enthalpy (kJ/mol)
hydroxy: Nc1ccc(O)o1 | Nc1c[c]c(O)o1 + [H] | 494.1
methoxy: COc1ccc(N)o1 | COc1[c]cc(N)o1 + [H] | 495.3
isopropyl: CC(C)c1ccc(N)o1 | CC(C)c1[c]cc(N)o1 + [H] | 497.7
aminomethyl: NCc1ccc(N)o1 | NCc1[c]cc(N)o1 + [H] | 499.6
H: Nc1ccco1 | Nc1c[c]co1 + [H] | 499.9
hydroxymethyl: Nc1ccc(CO)o1 | Nc1c[c]c(CO)o1 + [H] | 500.4
methylthio: CSc1ccc(N)o1 | CSc1[c]cc(N)o1 + [H] | 500.8
mercapto: Nc1ccc(S)o1 | Nc1c[c]c(S)o1 + [H] | 501.4
methylsulfinyl: CS(=O)c1ccc(N)o1 | CS(=O)c1[c]cc(N)o1 + [H] | 503.0
methoxycarbonyl: COC(=O)c1ccc(N)o1 | COC(=O)c1[c]cc(N)o1 + [H] | 503.1
azidocarbonyl: [N-]=[N+]=NC(=O)c1ccc(N)o1 | [N-]=[N+]=NC(=O)c1[c]cc(N)o1 + [H] | 503.5
phosphono: Nc1ccc(P(=O)(O)O)o1 | Nc1c[c]c(P(=O)(O)O)o1 + [H] | 504.7
nitrosooxy: Nc1ccc(ON=O)o1 | Nc1c[c]c(ON=O)o1 + [H] | 504.7
bromo: Nc1ccc(Br)o1 | Nc1c[c]c(Br)o1 + [H] | 504.9
trifluoromethyl: Nc1ccc(C(F)(F)F)o1 | Nc1c[c]c(C(F)(F)F)o1 + [H] | 505.1
chloro: Nc1ccc(Cl)o1 | Nc1c[c]c(Cl)o1 + [H] | 505.4
acetoxy: CC(=O)Oc1ccc(N)o1 | CC(=O)Oc1[c]cc(N)o1 + [H] | 505.7
carbamoyl: NC(=O)c1ccc(N)o1 | NC(=O)c1[c]cc(N)o1 + [H] | 505.8
methylsulfonyl: CS(=O)(=O)c1ccc(N)o1 | CS(=O)(=O)c1[c]cc(N)o1 + [H] | 507.3
dimethoxyphosphoryloxy: COP(=O)(OC)Oc1ccc(N)o1 | COP(=O)(OC)Oc1[c]cc(N)o1 + [H] | 510.5

methylthio: CSC(C#N)CCl | CSC(C#N)[CH]Cl + [H] | 407.4
fluoro: N#CC(F)CCl | N#CC(F)[CH]Cl + [H] | 410.3
H: N#CCCCl | N#CC[CH]Cl + [H] | 412.5
4-pyridyl: N#CC(CCl)c1ccncc1 | N#CC([CH]Cl)c1ccncc1 + [H] | 412.6
4-chlorophenyl: N#CC(CCl)c1ccc(Cl)cc1 | N#CC([CH]Cl)c1ccc(Cl)cc1 + [H] | 412.8
trifluoromethoxy: N#CC(CCl)OC(F)(F)F | N#CC([CH]Cl)OC(F)(F)F + [H] | 413.5
amino: N#CC(N)CCl | N#CC(N)[CH]Cl + [H] | 417.3

Deprotonation enthalpy

substituent: molecule | product | deprotonation enthalpy (kJ/mol)
nitro: O=[N+]([O-])c1cccc(S(=O)(=O)NCCl)c1 | O=[N+]([O-])c1cccc(S(=O)(=O)[N-]CCl)c1 | 1351.2
cyano: N#Cc1cccc(S(=O)(=O)NCCl)c1 | N#Cc1cccc(S(=O)(=O)[N-]CCl)c1 | 1352.8
trifluoromethyl: O=S(=O)(NCCl)c1cccc(C(F)(F)F)c1 | O=S(=O)([N-]CCl)c1cccc(C(F)(F)F)c1 | 1362.0
acetyl: CC(=O)c1cccc(S(=O)(=O)NCCl)c1 | CC(=O)c1cccc(S(=O)(=O)[N-]CCl)c1 | 1366.3
carbamoyl: NC(=O)c1cccc(S(=O)(=O)NCCl)c1 | NC(=O)c1cccc(S(=O)(=O)[N-]CCl)c1 | 1366.6
carboxy: O=C(O)c1cccc(S(=O)(=O)NCCl)c1 | O=C(O)c1cccc(S(=O)(=O)[N-]CCl)c1 | 1368.6
bromo: O=S(=O)(NCCl)c1cccc(Br)c1 | O=S(=O)([N-]CCl)c1cccc(Br)c1 | 1369.8
chloro: O=S(=O)(NCCl)c1cccc(Cl)c1 | O=S(=O)([N-]CCl)c1cccc(Cl)c1 | 1370.2
methoxycarbonyl: COC(=O)c1cccc(S(=O)(=O)NCCl)c1 | COC(=O)c1cccc(S(=O)(=O)[N-]CCl)c1 | 1372.2
fluoro: O=S(=O)(NCCl)c1cccc(F)c1 | O=S(=O)([N-]CCl)c1cccc(F)c1 | 1372.9
ethynyl: C#Cc1cccc(S(=O)(=O)NCCl)c1 | C#Cc1cccc(S(=O)(=O)[N-]CCl)c1 | 1376.4
acetoxy: CC(=O)Oc1cccc(S(=O)(=O)NCCl)c1 | CC(=O)Oc1cccc(S(=O)(=O)[N-]CCl)c1 | 1376.8
acetamido: CC(=O)Nc1cccc(S(=O)(=O)NCCl)c1 | CC(=O)Nc1cccc(S(=O)(=O)[N-]CCl)c1 | 1377.5
hydroxy: O=S(=O)(NCCl)c1cccc(O)c1 | O=S(=O)([N-]CCl)c1cccc(O)c1 | 1380.0
methylthio: CSc1cccc(S(=O)(=O)NCCl)c1 | CSc1cccc(S(=O)(=O)[N-]CCl)c1 | 1380.6
aminomethyl: NCc1cccc(S(=O)(=O)NCCl)c1 | NCc1cccc(S(=O)(=O)[N-]CCl)c1 | 1381.8
phenyl: O=S(=O)(NCCl)c1cccc(-c2ccccc2)c1 | O=S(=O)([N-]CCl)c1cccc(-c2ccccc2)c1 | 1383.0
methoxy: COc1cccc(S(=O)(=O)NCCl)c1 | COc1cccc(S(=O)(=O)[N-]CCl)c1 | 1383.9
H: O=S(=O)(NCCl)c1ccccc1 | O=S(=O)([N-]CCl)c1ccccc1 | 1399.8